Relaxed molecules, calculated positions (Å). Atoms in the order of the SMILES, hydrogens last

CC(C)(C)[C@@H](O)/C=C\C(=O)C(=O)O:

27
CC(C)(C)[C@@H](O)/C=C\C(=O)C(=O)O
C -1.512 -2.170 0.723
C -0.485 -1.379 -0.086
C 0.430 -2.347 -0.830
C -1.225 -0.490 -1.082
C 0.326 -0.498 0.899
O 0.974 -1.281 1.901
C 1.451 0.224 0.231
C 1.512 1.504 -0.169
C 0.457 2.498 0.013
O -0.678 2.306 0.419
C 0.834 3.951 -0.340
O 1.904 4.270 -0.777
O -0.162 4.802 -0.109
H -2.137 -1.506 1.324
H -2.167 -2.725 0.051
H -1.035 -2.897 1.382
H -0.168 -3.039 -1.423
H 1.036 -2.926 -0.135
H 1.097 -1.819 -1.513
H -0.533 0.105 -1.677
H -1.908 0.191 -0.575
H -1.804 -1.111 -1.766
H -0.361 0.214 1.358
H 0.301 -1.636 2.484
H 2.335 -0.388 0.088
H 2.418 1.883 -0.619
H -0.900 4.266 0.229

C=C[C@@H]([SiH3])N/C=C\C#N:

19
C=C[C@@H]([SiH3])N/C=C\C#N
C -1.538 1.526 -0.321
C -1.275 0.531 -1.166
C -0.204 -0.506 -0.971
Si 1.131 -0.377 -2.311
N 0.441 -0.465 0.330
C -0.195 -0.927 1.440
C 0.131 -0.618 2.716
C 1.167 0.319 2.966
N 2.016 1.102 3.084
H -0.996 1.647 0.607
H -2.315 2.244 -0.539
H -1.844 0.444 -2.086
H -0.651 -1.499 -1.085
H 0.483 -0.207 -3.625
H 1.957 -1.596 -2.309
H 1.964 0.801 -2.003
H 1.111 0.275 0.483
H -1.003 -1.619 1.247
H -0.382 -1.076 3.544

C[S@@](=O)/C(=C\C1CCC1)C1CC1:

28
C[S@@](=O)/C(=C\C1CCC1)C1CC1
C -2.133 0.203 1.989
S -0.349 0.227 2.240
O -0.087 -0.649 3.408
C 0.074 -0.720 0.770
C 0.624 -0.102 -0.282
C 0.879 1.351 -0.451
C 2.213 1.792 -1.104
C 1.439 2.915 -1.825
C 0.152 2.094 -1.605
C -0.207 -2.169 0.895
C -0.028 -3.112 -0.257
C -1.414 -2.761 0.200
H -2.571 0.694 2.855
H -2.464 -0.831 1.931
H -2.374 0.748 1.078
H 0.904 -0.718 -1.134
H 0.728 1.894 0.482
H 3.032 2.061 -0.443
H 2.556 1.035 -1.811
H 1.722 3.157 -2.846
H 1.428 3.828 -1.231
H -0.771 2.619 -1.364
H -0.030 1.415 -2.439
H 0.002 -2.560 1.881
H 0.299 -2.713 -1.205
H 0.348 -4.096 -0.028
H -1.988 -3.507 0.730
H -1.985 -2.097 -0.432

COC(=O)CC(=C=O)C(N)=O:

18
COC(=O)CC(=C=O)C(N)=O
C 2.030 -2.203 0.594
O 1.518 -0.905 0.935
C 0.211 -0.750 0.729
O -0.515 -1.626 0.318
C -0.249 0.657 1.024
C -0.356 1.466 -0.249
C 0.534 2.420 -0.505
O 1.316 3.242 -0.704
C -1.428 1.351 -1.262
N -2.293 0.316 -1.074
O -1.537 2.163 -2.167
H 1.881 -2.395 -0.464
H 3.084 -2.169 0.838
H 1.521 -2.969 1.174
H 0.445 1.127 1.717
H -1.229 0.598 1.494
H -2.950 0.183 -1.824
H -1.984 -0.506 -0.576

COC(=O)CC(=O)C(=O)C[N+](=O)[O-]:

20
COC(=O)CC(=O)C(=O)C[N+](=O)[O-]
C -2.016 -3.000 -0.302
O -0.802 -2.652 0.387
C -0.211 -1.550 -0.060
O -0.619 -0.873 -0.974
C 1.051 -1.232 0.702
C 1.556 0.098 0.211
O 2.614 0.273 -0.341
C 0.626 1.287 0.467
O -0.130 1.287 1.403
C 0.782 2.428 -0.512
N -0.058 3.566 -0.071
O 0.433 4.323 0.750
O -1.182 3.644 -0.537
H -2.370 -3.902 0.182
H -1.811 -3.177 -1.353
H -2.740 -2.197 -0.204
H 0.821 -1.185 1.766
H 1.802 -1.999 0.529
H 1.816 2.756 -0.551
H 0.438 2.106 -1.493

COCc1ccc(O)s1:

17
COCc1ccc(O)s1
C -1.280 1.510 -1.703
O -2.131 0.902 -0.755
C -1.717 -0.407 -0.420
C -0.392 -0.459 0.271
C 0.740 -1.107 -0.121
C 1.835 -0.944 0.779
C 1.492 -0.156 1.837
O 2.233 0.250 2.897
S -0.140 0.389 1.760
H -1.707 2.483 -1.931
H -0.269 1.639 -1.312
H -1.228 0.914 -2.620
H -1.651 -1.033 -1.317
H -2.507 -0.802 0.217
H 0.791 -1.689 -1.030
H 2.815 -1.379 0.646
H 3.116 -0.114 2.806